Tautomers, calculated (gas phase, 298.15 K, ±0.3 to 0.9 kcal/mol):

tautomer A,tautomer B,ΔH (A to B) (kcal/mol),ΔG (A to B) (kcal/mol)
C=C(O)C1C=Nc2cc(OC)ccc21,COc1ccc2c(C(C)=O)c[nH]c2c1,-26.0,-26.6
COc1ccc2c(c1)N=CC2=C(C)O,COc1ccc2c(C(C)=O)c[nH]c2c1,-15.2,-15.4
COc1ccc2c(c1)N=CC2C(C)=O,COc1ccc2c(C(C)=O)c[nH]c2c1,-14.3,-14.4
C=C(O)c1c[nH]c2cc(OC)ccc12,COc1ccc2c(C(C)=O)c[nH]c2c1,-14.0,-14.6
N=C(O)CC=CC(O)=CF,NC(=O)CC=CC(=O)CF,-19.3,-19.3
NC(=O)C=CCC(O)=CF,NC(=O)CC=CC(=O)CF,-9.2,-9.9
NC(=O)C=CCC(=O)CF,NC(=O)CC=CC(=O)CF,-1.3,-1.0
NC(=O)C=CC=C(O)CF,NC(=O)CC=CC(=O)CF,-3.9,-4.5
C=C(O)NC1(NC(=O)c2ncnc3ccccc23)CCC1,CC(=O)NC1(NC(=O)c2ncnc3ccccc23)CCC1,-25.1,-26.3
CC(=O)NC1(N=C(O)c2ncnc3ccccc23)CCC1,CC(=O)NC1(NC(=O)c2ncnc3ccccc23)CCC1,-13.4,-13.6
CC(O)=NC1(NC(=O)c2ncnc3ccccc23)CCC1,CC(=O)NC1(NC(=O)c2ncnc3ccccc23)CCC1,-10.5,-11.9
C=C(O)NC1(N=C(O)c2ncnc3ccccc23)CCC1,CC(=O)NC1(NC(=O)c2ncnc3ccccc23)CCC1,-37.3,-38.5
CCC(Br)=CO,CCC(Br)C=O,-5.1,-5.4
CC(=O)OC(O)C=O,CC(=O)OC(=O)CO,-7.2,-7.9
CC(=O)OC(O)=CO,CC(=O)OC(=O)CO,-15.1,-15.9
C=C(O)OC(=O)CO,CC(=O)OC(=O)CO,-18.2,-19.2
C=C(O)OC(O)C=O,CC(=O)OC(=O)CO,-32.9,-34.1
CS(=O)(=O)c1ccc2ccc(=O)cc-2[nH]1,CS(=O)(=O)c1ccc2ccc(O)cc2n1,-15.9,-15.8
CS(=O)(=O)c1ccc2c(n1)CC(=O)C=C2,CS(=O)(=O)c1ccc2ccc(O)cc2n1,-10.1,-9.4
CC(C)(C)COC(O)=CC(F)(F)F,CC(C)(C)COC(=O)CC(F)(F)F,-21.9,-22.0
C=C(O)C1C=C(O)N(C(F)(F)F)CC1,CC(=O)C1CCN(C(F)(F)F)C(=O)C1,-30.4,-31.2
CC(=O)C1C=C(O)N(C(F)(F)F)CC1,CC(=O)C1CCN(C(F)(F)F)C(=O)C1,-18.2,-18.4
CC(O)=C1C=C(O)N(C(F)(F)F)CC1,CC(=O)C1CCN(C(F)(F)F)C(=O)C1,-25.1,-25.5
C=C(O)C1CCN(C(F)(F)F)C(=O)C1,CC(=O)C1CCN(C(F)(F)F)C(=O)C1,-10.5,-11.2
COc1nc2c([nH]1)C=CC(=S)C2,COc1nc2ccc(S)cc2[nH]1,-21.8,-22.2
COc1nc2cc(S)ccc2[nH]1,COc1nc2ccc(S)cc2[nH]1,-0.2,-0.1
COc1nc2c([nH]1)CC(=S)C=C2,COc1nc2ccc(S)cc2[nH]1,-22.0,-22.5
N=C(O)Oc1cnsc1,NC(=O)Oc1cnsc1,-18.7,-19.0
COC(=O)CC(O)=NCCO,COC(=O)CC(=O)NCCO,-13.3,-13.2
COC(=O)C=C(O)NCCO,COC(=O)CC(=O)NCCO,-11.1,-10.9
COC(O)=CC(=O)NCCO,COC(=O)CC(=O)NCCO,-12.9,-12.7
COC(O)=CC(O)=NCCO,COC(=O)CC(=O)NCCO,-23.9,-24.6